**Calculated reaction enthalpies from bond strengths (isolated molecules, 298.15 K, bond dissociation enthalpies in kJ/mol, ±2 kJ/mol)**

O=C(CO)NC[N+](=O)[O-] + Br → O=C(Br)CO + NC[N+](=O)[O-]; broken C-N in O=C(CO)NC[N+](=O)[O-] 408.4, Br-H in Br 364.7; formed C-Br in O=C(Br)CO 291.8, N-H in NC[N+](=O)[O-] 424.9; ΔH 773.1 - 716.7 = 56.4 kJ/mol

OCCC=NCCO + Br → OCCC=NBr + CCO; broken N-C in OCCC=NCCO 327.8, Br-H in Br 364.7; formed N-Br in OCCC=NBr 179.4, C-H in CCO 426.3; ΔH 692.5 - 605.7 = 86.8 kJ/mol